## Molecules in contact (computed, isolated molecules, best geometry found, against the relaxed molecules far apart, from a machine-learned potential, ±0.1 kcal/mol)

| pair | energy gained on contact (kcal/mol) | closest contact |
| --- | --- | --- |
| CBSC with Cl | 3.8 | S···H 2.44 Å |

13
CBSC and Cl, energy gained on contact 3.8 kcal/mol
C -1.4323 -1.4916 0.9745
B -0.3349 -0.9211 0.0234
S -0.5185 0.7172 -0.6357
C 0.9773 0.9959 -1.6214
H -0.9779 -1.7765 1.9266
H -2.2570 -0.8107 1.1762
H -1.8395 -2.4135 0.5527
H 0.6297 -1.5455 -0.2913
H 1.4292 0.0422 -1.8734
H 1.6785 1.6019 -1.0539
H 0.6939 1.5229 -2.5274
Cl 1.4242 2.3148 2.0445
H 0.5273 1.7640 1.3051